Distorted molecules: calculated forces (eV/Å, ±0.009) and positions (Å); atoms in the order of the SMILES, hydrogens last

# C=C(C)/C=C\N(C)CC(F)(F)F

Energy above the relaxed shape: 5.927 eV

atom Fx Fy Fz x y z
C1 -2.280 10.836 2.863 1.933 0.674 -0.970
C2 -1.068 -13.092 -4.974 1.501 -0.435 -1.176
C3 -0.752 -1.175 0.234 2.615 -1.508 -1.585
C4 1.913 6.821 8.772 0.109 -1.164 -1.424
C5 -0.152 -6.389 -12.624 -0.871 -0.733 -0.479
N6 0.600 4.096 12.701 -0.957 -0.257 0.618
C7 -6.851 9.201 3.579 0.262 -0.282 1.531
C8 7.794 4.715 1.244 -2.297 0.264 1.185
C9 -1.104 0.879 1.821 -2.254 1.842 0.833
F10 0.540 -0.265 1.869 -2.223 2.129 -0.475
F11 -3.390 -2.211 -2.396 -1.121 2.549 1.558
F12 2.738 -0.839 -0.886 -3.467 2.404 1.340
H13 1.175 -0.675 -0.304 1.090 1.437 -0.743
H14 1.961 -0.252 -0.149 2.832 1.184 -0.868
H15 -0.531 0.522 1.783 2.541 -1.931 -2.660
H16 0.271 0.753 -1.401 2.516 -2.340 -0.803
H17 0.105 0.436 0.339 3.638 -1.150 -1.558
H18 -1.118 -2.257 -4.201 -0.049 -1.599 -2.281
H19 -0.985 -0.268 -1.058 -1.851 -1.042 -0.771
H20 0.192 0.402 -2.556 -0.060 -0.371 2.683
H21 5.241 -6.739 -2.109 0.823 -1.009 1.415
H22 -0.008 -1.677 0.388 0.729 0.750 1.409
H23 0.265 -0.304 -0.129 -2.344 0.240 2.272
H24 -4.557 -2.521 -2.808 -3.009 -0.228 0.759

# O=C1OC[C@H](C2CC2)[C@H]1c1ccncc1

Energy above the relaxed shape: 0.431 eV

atom Fx Fy Fz x y z
O1 0.422 -0.090 0.924 0.642 2.031 2.751
C2 -0.528 -0.121 -0.646 0.224 1.956 1.646
O3 -0.470 -0.110 -1.015 0.132 3.037 0.844
C4 0.787 -0.217 0.474 -0.468 2.646 -0.444
C5 -2.591 0.503 0.479 -0.180 1.135 -0.560
C6 0.047 1.558 1.411 -1.163 0.436 -1.509
C7 -0.147 -1.251 -0.815 -0.758 -0.836 -2.101
C8 0.060 -1.070 -0.145 -0.825 0.436 -2.949
C9 -0.402 -0.185 0.131 -0.322 0.729 0.913
C10 -0.129 -0.975 0.070 0.341 -0.562 1.258
C11 0.435 -0.831 0.081 1.697 -0.637 1.456
C12 2.129 3.812 0.232 2.279 -1.926 1.663
N13 -1.711 -3.530 0.066 1.626 -3.002 1.734
C14 0.738 1.817 -0.231 0.285 -2.983 1.550
C15 1.026 0.828 0.074 -0.374 -1.798 1.304
H16 -0.331 0.133 0.146 0.056 3.206 -1.219
H17 0.431 -0.067 -0.105 -1.546 2.871 -0.407
H18 1.026 -0.216 -0.541 0.830 0.984 -0.843
H19 0.643 -0.142 0.075 -2.229 0.592 -1.276
H20 0.539 0.494 0.077 -1.531 -1.602 -2.269
H21 -0.368 0.180 -0.069 0.229 -1.233 -1.856
H22 0.627 0.400 -0.039 0.107 0.822 -3.277
H23 -0.456 0.047 -0.199 -1.597 0.496 -3.682
H24 0.367 0.170 -0.190 -1.396 0.653 1.181
H25 0.098 0.034 -0.045 2.315 0.247 1.480
H26 -0.792 -0.105 -0.198 3.376 -1.960 1.840
H27 -0.325 -1.007 0.151 -0.249 -3.890 1.568
H28 -1.125 -0.062 -0.152 -1.415 -1.785 1.147